Tautomeric equilibria (computed, isolated molecules, 298.15 K, from a machine-learned potential, ±0.3 kcal/mol):

tautomer A,tautomer B,ΔH (A to B) (kcal/mol),ΔG (A to B) (kcal/mol),B at equilibrium (%)
CN(C)C=C=O,CN(C)C#CO,28.2,27.4,<1